# Computed enthalpies of isomers of C8H11F3O2S (gas phase, 298.15 K, machine-learned potential, ±3 kJ/mol)

isomer: relative enthalpy (kJ/mol)
FC(F)(F)O[C@@H]1CC[C@H]2OCSC[C@H]21: 39
CC(=O)[C@@H]1CSCC[C@H]1OC(F)(F)F: 0